**Electron affinities of radicals (calculated, isolated molecules, 298.15 K, ±0.6 kcal/mol)**

radical: anion, electron affinity (kcal/mol)
COC([NH])(OCC(F)(F)F)c1nnn[nH]1: COC([NH-])(OCC(F)(F)F)c1nnn[nH]1, 68.7
COC(N)(OCC(F)(F)F)C1=NN=N[N]1: COC(N)(OCC(F)(F)F)c1nnn[n-]1, 107.8
COC([NH])C(CF)Oc1nc(F)no1: COC([NH-])C(CF)Oc1nc(F)no1, 52.5
COC([N]CN(CF)c1nnco1)c1[nH]nnc1SC: COC([N-]CN(CF)c1nnco1)c1[nH]nnc1SC, 67.6
COC(NCN(CF)c1nnco1)C1=C(SC)N=N[N]1: COC(NCN(CF)c1nnco1)c1[n-]nnc1SC, 83.7